## Proton affinities (computed, gas phase, 298.15 K, machine-learned potential, ±0.4 kcal/mol)

### Nc1ccc(Br)[nH]1

{"ion_formed": "[NH3+]c1ccc(Br)[nH]1", "atom": "N", "proton_affinity_kcal_per_mol": 203.2}

### Nc1ccc(O)[nH]1

{"ion_formed": "[NH3+]c1ccc(O)[nH]1", "atom": "N", "proton_affinity_kcal_per_mol": 208.7}
{"ion_formed": "Nc1ccc([OH2+])[nH]1", "atom": "O", "proton_affinity_kcal_per_mol": 177.0}

### O=Cc1ccc(F)[nH]1

{"ion_formed": "[OH+]=Cc1ccc(F)[nH]1", "atom": "O", "proton_affinity_kcal_per_mol": 208.2}

### O=Cc1ccc(O)[nH]1

{"ion_formed": "Oc1ccc(C=[OH+])[nH]1", "atom": "O", "proton_affinity_kcal_per_mol": 217.4}
{"ion_formed": "O=Cc1ccc([OH2+])[nH]1", "atom": "O", "proton_affinity_kcal_per_mol": 164.2}